## Enthalpies of isomers of C7H5BrF3NOS, calculated (gas phase, 298.15 K, ±0.01 eV)

| isomer | ΔH relative to the lowest isomer listed (eV) |
| --- | --- |
| CS/C(Br)=C/c1ncc(C(F)(F)F)o1 | 0.010 |
| CS/C(Br)=C\c1ncc(C(F)(F)F)o1 | 0.000 |